Vibrations, calculated (isolated molecules, harmonic)

FC(F)(F)[C@@H]1C[C@@H]2CCC[C@H]3CC[C@@H]3N[C@@H]2O1, C12H18F3NO

Harmonic vibrations (cm^-1): 36, 54, 74, 112, 144, 190, 200, 218, 222, 249, 272, 295, 338, 355, 401, 410, 448, 463, 521, 536, 565, 584, 619, 637, 684, 707, 747, 781, 810, 840, 846, 876, 907, 934, 939, 952, 972, 984, 1023, 1033, 1048, 1057, 1083, 1106, 1119, 1141, 1154, 1155, 1171, 1182, 1193, 1203, 1218, 1222, 1229, 1235, 1254, 1266, 1270, 1279, 1293, 1301, 1320, 1328, 1344, 1355, 1358, 1365, 1377, 1387, 1404, 1408, 1428, 1439, 1468, 1488, 1495, 1495, 1506, 1511, 1512, 2939, 2992, 3022, 3023, 3037, 3048, 3054, 3055, 3061, 3064, 3069, 3075, 3084, 3099, 3122, 3133, 3138, 3523
Zero-point energy: 186.8 kcal/mol
Entropy at 298.15 K (vibrations below 60 cm^-1 counted as 60): 502.7 J/(mol K)
Rotational constants (GHz): 0.927, 0.277, 0.240

C[C@@H]1N(/C=C/c2ccoc2)CNC[C@@]1(O)CN, C12H19N3O2

Harmonic vibrations (cm^-1): 33, 40, 60, 93, 125, 129, 166, 198, 226, 240, 251, 262, 279, 315, 337, 340, 376, 394, 427, 452, 476, 479, 515, 589, 606, 609, 651, 673, 728, 759, 776, 784, 810, 834, 842, 862, 869, 885, 915, 966, 979, 984, 997, 1018, 1033, 1058, 1080, 1091, 1098, 1122, 1133, 1149, 1156, 1195, 1200, 1214, 1235, 1250, 1266, 1300, 1308, 1315, 1338, 1348, 1360, 1364, 1367, 1390, 1414, 1425, 1428, 1431, 1451, 1479, 1502, 1503, 1510, 1512, 1517, 1549, 1614, 1646, 1705, 2943, 2969, 2982, 3025, 3049, 3050, 3102, 3117, 3124, 3162, 3190, 3208, 3256, 3278, 3289, 3508, 3525, 3596, 3739
Zero-point energy: 195.2 kcal/mol
Entropy at 298.15 K (vibrations below 60 cm^-1 counted as 60): 532.2 J/(mol K)
Rotational constants (GHz): 1.161, 0.199, 0.178

C[C@@H]1N(/C=C\c2ccoc2)CNC[C@@]1(O)CN, C12H19N3O2

Harmonic vibrations (cm^-1): 28, 46, 68, 93, 99, 150, 167, 189, 219, 223, 228, 269, 291, 296, 345, 355, 398, 416, 449, 459, 498, 524, 548, 570, 610, 613, 654, 662, 740, 762, 763, 775, 802, 818, 848, 863, 868, 888, 911, 956, 966, 981, 994, 1013, 1029, 1051, 1064, 1076, 1090, 1099, 1108, 1147, 1150, 1170, 1205, 1208, 1218, 1244, 1256, 1263, 1276, 1292, 1319, 1333, 1351, 1366, 1382, 1394, 1407, 1416, 1422, 1442, 1456, 1482, 1499, 1502, 1504, 1505, 1527, 1542, 1618, 1666, 1697, 2975, 2980, 3003, 3031, 3055, 3096, 3108, 3112, 3118, 3135, 3138, 3180, 3255, 3291, 3308, 3515, 3518, 3597, 3740
Zero-point energy: 194.9 kcal/mol
Entropy at 298.15 K (vibrations below 60 cm^-1 counted as 60): 529.7 J/(mol K)
Rotational constants (GHz): 1.058, 0.258, 0.243

CC(=O)Nc1c(C(=O)O)ccc2c1[C@@H](C#N)C[C@@H]2N, C13H13N3O3

Harmonic vibrations (cm^-1): 50, 64, 71, 81, 86, 103, 117, 130, 155, 187, 212, 235, 244, 292, 298, 308, 332, 367, 409, 426, 474, 503, 535, 558, 574, 592, 602, 621, 641, 652, 662, 693, 719, 758, 775, 823, 855, 865, 900, 916, 963, 982, 989, 1001, 1022, 1045, 1062, 1068, 1099, 1156, 1173, 1180, 1224, 1234, 1242, 1266, 1277, 1287, 1312, 1324, 1348, 1368, 1396, 1406, 1412, 1473, 1478, 1490, 1494, 1496, 1552, 1625, 1654, 1664, 1761, 1764, 2290, 3051, 3069, 3075, 3086, 3128, 3142, 3169, 3188, 3227, 3479, 3551, 3567, 3776
Zero-point energy: 157.2 kcal/mol
Entropy at 298.15 K (vibrations below 60 cm^-1 counted as 60): 558.3 J/(mol K)
Rotational constants (GHz): 0.475, 0.374, 0.240

SCC1CC1, C4H8S

Harmonic vibrations (cm^-1): 106, 189, 236, 345, 395, 706, 772, 796, 831, 858, 912, 969, 1035, 1052, 1078, 1130, 1142, 1202, 1225, 1266, 1289, 1414, 1473, 1481, 1518, 2700, 3053, 3105, 3140, 3147, 3175, 3229, 3242
Zero-point energy: 68.9 kcal/mol
Entropy at 298.15 K (vibrations below 60 cm^-1 counted as 60): 322.9 J/(mol K)
Rotational constants (GHz): 11.587, 2.044, 1.882